Conformers of COC(CCC#N)(OC)C1CCC1, computed (isolated molecules, atoms numbered as in the SMILES, hydrogens last, machine-learned potential, ±0.4 kJ/mol):

conformer,shape,ΔE (kJ/mol)
1,C1-O2-C3-C4 -177°; O2-C3-C4-C5 65°; C3-C4-C5-C6 -176°; O2-C3-O8-C9 59°; O2-C3-C10-C11 84°,0.0
2,C1-O2-C3-C4 177°; O2-C3-C4-C5 -58°; C3-C4-C5-C6 -80°; O2-C3-O8-C9 -57°; O2-C3-C10-C11 174°,1.3
3,C1-O2-C3-C4 -57°; O2-C3-C4-C5 -167°; C3-C4-C5-C6 -62°; O2-C3-O8-C9 68°; O2-C3-C10-C11 66°,7.5
4,C1-O2-C3-C4 175°; O2-C3-C4-C5 27°; C3-C4-C5-C6 177°; O2-C3-O8-C9 -62°; O2-C3-C10-C11 -82°,7.7